# Conformers, computed (gas phase, atoms numbered as in the SMILES, hydrogens last, machine-learned potential, ±0.1 kcal/mol)

## CS[C@H]1N[C@H](/C(C)=C/S(C)(=O)=O)CC[C@@]1(NO)C(N)(F)F

{"conformer": "1", "shape": "C1-S2-C3-N4 88°; N4-C5-C6-C7 -64°; C6-C8-S9-C10 -73°; C14-C15-N16-O17 175°; C15-N16-O17-H40 -126°; S2 on C3 axial; C6 on C5 equatorial; N16 on C15 axial; C18 on C15 equatorial; hydrogen bond N16-H···N4 2.23 Å; hydrogen bond N19-H···O17 2.13 Å", "delta_e_kcal_per_mol": 0.00}
{"conformer": "2", "shape": "C1-S2-C3-N4 141°; N4-C5-C6-C7 -63°; C6-C8-S9-C10 -72°; C14-C15-N16-O17 37°; C15-N16-O17-H40 149°; S2 on C3 axial; C6 on C5 equatorial; N16 on C15 axial; C18 on C15 equatorial; hydrogen bond N16-H···N4 2.11 Å; hydrogen bond N19-H···O17 2.12 Å", "delta_e_kcal_per_mol": 0.75}
{"conformer": "3", "shape": "C1-S2-C3-N4 74°; N4-C5-C6-C7 -179°; C6-C8-S9-C10 -90°; C14-C15-N16-O17 -180°; C15-N16-O17-H40 136°; S2 on C3 axial; C6 on C5 equatorial; N16 on C15 axial; C18 on C15 equatorial", "delta_e_kcal_per_mol": 1.13}
{"conformer": "4", "shape": "C1-S2-C3-N4 -83°; N4-C5-C6-C7 158°; C6-C8-S9-C10 -80°; C14-C15-N16-O17 31°; C15-N16-O17-H40 98°; S2 on C3 axial; C6 on C5 equatorial; N16 on C15 axial; C18 on C15 equatorial; hydrogen bond N16-H···N4 2.20 Å", "delta_e_kcal_per_mol": 1.68}
{"conformer": "5", "shape": "C1-S2-C3-N4 128°; N4-C5-C6-C7 -66°; C6-C8-S9-C10 -166°; C14-C15-N16-O17 34°; C15-N16-O17-H40 105°; S2 on C3 axial; C6 on C5 equatorial; N16 on C15 axial; C18 on C15 equatorial; hydrogen bond N16-H···N4 2.20 Å", "delta_e_kcal_per_mol": 2.03}

## CS[C@H]1N[C@H](/C(C)=C\S(C)(=O)=O)CC[C@]1(NO)C(N)(F)F

{"conformer": "1", "shape": "C1-S2-C3-N4 129°; N4-C5-C6-C7 -42°; C6-C8-S9-C10 -77°; C14-C15-N16-O17 -37°; C15-N16-O17-H40 -95°; S2 on C3 axial; C6 on C5 equatorial; N16 on C15 equatorial; C18 on C15 axial", "delta_e_kcal_per_mol": 0.00}
{"conformer": "2", "shape": "C1-S2-C3-N4 72°; N4-C5-C6-C7 -45°; C6-C8-S9-C10 -84°; C14-C15-N16-O17 65°; C15-N16-O17-H40 -124°", "delta_e_kcal_per_mol": 2.89}
{"conformer": "3", "shape": "C1-S2-C3-N4 60°; N4-C5-C6-C7 -44°; C6-C8-S9-C10 -84°; C14-C15-N16-O17 63°; C15-N16-O17-H40 106°", "delta_e_kcal_per_mol": 3.31}
{"conformer": "4", "shape": "C1-S2-C3-N4 90°; N4-C5-C6-C7 148°; C6-C8-S9-C10 -158°; C14-C15-N16-O17 -58°; C15-N16-O17-H40 -93°", "delta_e_kcal_per_mol": 5.09}
{"conformer": "5", "shape": "C1-S2-C3-N4 71°; N4-C5-C6-C7 -45°; C6-C8-S9-C10 -83°; C14-C15-N16-O17 68°; C15-N16-O17-H40 -125°", "delta_e_kcal_per_mol": 5.28}

## CS[C@H]1N[C@@H]1CCl

{"conformer": "1", "shape": "C1-S2-C3-N4 79°; N4-C5-C6-Cl7 -155°", "delta_e_kcal_per_mol": 0.00}
{"conformer": "2", "shape": "C1-S2-C3-N4 80°; N4-C5-C6-Cl7 86°", "delta_e_kcal_per_mol": 0.22}
{"conformer": "3", "shape": "C1-S2-C3-N4 -146°; N4-C5-C6-Cl7 -155°", "delta_e_kcal_per_mol": 0.59}
{"conformer": "4", "shape": "C1-S2-C3-N4 70°; N4-C5-C6-Cl7 -39°", "delta_e_kcal_per_mol": 1.30}

## CC(=O)O[C@H](CF)CCl

{"conformer": "1", "shape": "C1-C2-O4-C5 -180°; C2-O4-C5-C6 -80°; O4-C5-C6-F7 -63°; O4-C5-C8-Cl9 -173°", "delta_e_kcal_per_mol": 0.00}
{"conformer": "2", "shape": "C1-C2-O4-C5 -179°; C2-O4-C5-C6 -161°; O4-C5-C6-F7 177°; O4-C5-C8-Cl9 57°", "delta_e_kcal_per_mol": 0.10}
{"conformer": "3", "shape": "C1-C2-O4-C5 177°; C2-O4-C5-C6 -154°; O4-C5-C6-F7 68°; O4-C5-C8-Cl9 -175°", "delta_e_kcal_per_mol": 0.58}
{"conformer": "4", "shape": "C1-C2-O4-C5 -178°; C2-O4-C5-C6 -120°; O4-C5-C6-F7 66°; O4-C5-C8-Cl9 -65°", "delta_e_kcal_per_mol": 1.98}
{"conformer": "5", "shape": "C1-C2-O4-C5 175°; C2-O4-C5-C6 62°; O4-C5-C6-F7 155°; O4-C5-C8-Cl9 -57°", "delta_e_kcal_per_mol": 2.22}

## C[C@H]1CCNC[C@](CN)(S(N)(=O)=O)C1

{"conformer": "1", "shape": "C6-C7-C8-N9 170°; C7-C8-N9-H28 -66°; C6-C7-S10-N11 54°; C7-S10-N11-H30 119°; hydrogen bond N5-H···O13 2.11 Å; hydrogen bond N9-H···O12 2.20 Å", "delta_e_kcal_per_mol": 0.00}
{"conformer": "2", "shape": "C6-C7-C8-N9 -48°; C7-C8-N9-H28 -61°; C6-C7-S10-N11 175°; C7-S10-N11-H30 116°; hydrogen bond N9-H···O12 2.19 Å", "delta_e_kcal_per_mol": 0.69}
{"conformer": "3", "shape": "C6-C7-C8-N9 -47°; C7-C8-N9-H28 -65°; C6-C7-S10-N11 54°; C7-S10-N11-H30 143°", "delta_e_kcal_per_mol": 1.31}
{"conformer": "4", "shape": "C6-C7-C8-N9 -43°; C7-C8-N9-H28 -52°; C6-C7-S10-N11 178°; C7-S10-N11-H30 -114°; hydrogen bond N9-H···O12 2.26 Å", "delta_e_kcal_per_mol": 2.13}
{"conformer": "5", "shape": "C6-C7-C8-N9 180°; C7-C8-N9-H28 167°; C6-C7-S10-N11 -180°; C7-S10-N11-H30 85°; hydrogen bond N11-H···N9 2.08 Å", "delta_e_kcal_per_mol": 2.17}

## C[C@H]1CCNC[C@@](CN)(S(N)(=O)=O)C1

{"conformer": "1", "shape": "C6-C7-C8-N9 -177°; C7-C8-N9-H28 -47°; C6-C7-S10-N11 -62°; C7-S10-N11-H30 -117°; hydrogen bond N9-H···O12 2.23 Å", "delta_e_kcal_per_mol": 0.00}
{"conformer": "2", "shape": "C6-C7-C8-N9 -165°; C7-C8-N9-H28 -70°; C6-C7-S10-N11 69°; C7-S10-N11-H30 111°; hydrogen bond N9-H···O13 2.28 Å", "delta_e_kcal_per_mol": 0.04}
{"conformer": "3", "shape": "C6-C7-C8-N9 -165°; C7-C8-N9-H28 -69°; C6-C7-S10-N11 -53°; C7-S10-N11-H30 117°; hydrogen bond N9-H···O12 2.23 Å", "delta_e_kcal_per_mol": 0.46}
{"conformer": "4", "shape": "C6-C7-C8-N9 41°; C7-C8-N9-H28 -172°; C6-C7-S10-N11 177°; C7-S10-N11-H30 122°; hydrogen bond N9-H···O12 2.19 Å", "delta_e_kcal_per_mol": 1.05}
{"conformer": "5", "shape": "C6-C7-C8-N9 -71°; C7-C8-N9-H28 163°; C6-C7-S10-N11 56°; C7-S10-N11-H30 -117°", "delta_e_kcal_per_mol": 1.24}